Interaction energies, computed (gas phase, molecules kept rigid in the shapes that they have in contact, zero with the same shapes far apart, from a machine-learned potential, ±0.1 kcal/mol)

CC#N and C1=CCC=C1, C···C

distance (Å)  interaction energy (kcal/mol)
3.03          -1.9
3.23          -3.5
3.43          -3.9
3.63          -3.6
3.83          -3.2
4.13          -2.5
4.43          -1.9
4.93          -1.2
5.43          -0.8
6.43          -0.4
7.43          -0.2
9.43          -0.1

BCCC=C and c1ccccc1, B···C

distance (Å)  interaction energy (kcal/mol)
2.47          -2.5
2.67          -5.2
2.87          -5.8
3.07          -5.5
3.27          -4.7
3.57          -3.6
3.87          -2.6
4.37          -1.5
4.87          -0.9
5.87          -0.3
6.87          -0.2
8.87          0.0

NN and O=CC=O, N···C

distance (Å)  interaction energy (kcal/mol)
2.30          -3.7
2.50          -7.0
2.70          -7.8
2.90          -7.4
3.10          -6.5
3.40          -5.0
3.70          -3.7
4.20          -2.2
4.70          -1.3
5.70          -0.5
6.70          -0.3
8.70          -0.1

CP(C)C=S and O=c1cc[nH]c(=O)[nH]1, S···H

distance (Å)  interaction energy (kcal/mol)
1.96          -4.7
2.16          -9.3
2.36          -10.2
2.56          -9.7
2.76          -8.5
3.06          -6.6
3.36          -5.0
3.86          -3.1
4.36          -2.0
5.36          -1.0
6.36          -0.5
8.36          -0.2

[NH4+] and C=CC=O, H···O

distance (Å)  interaction energy (kcal/mol)
1.18          -13.0
1.38          -25.0
1.58          -27.5
1.78          -26.2
1.98          -23.6
2.28          -19.4
2.58          -15.8
3.08          -11.6
3.58          -8.9
4.58          -5.7
5.58          -4.0
7.58          -2.3

CF and ClC(Cl)Cl, C···Cl

distance (Å)  interaction energy (kcal/mol)
3.29          -1.5
3.49          -3.3
3.69          -3.7
3.89          -3.5
4.09          -3.1
4.39          -2.4
4.69          -1.8
5.19          -1.1
5.69          -0.7
6.69          -0.3
7.69          -0.2
9.69          -0.1